Bond dissociation enthalpies (computed, isolated molecules, 298.15 K, some bonds left out, ±0.02 eV)

C=CC1CC1N:

bond	radicals formed	bond dissociation enthalpy (eV)
C-C	vinyl radical ([CH]=C) + NC1[CH]C1	4.797
C-N	C=CC1[CH]C1 + amino radical ([NH2])	4.115
C-H	[CH]=CC1CC1N + hydrogen atom ([H])	4.852
C-H	C=[C]C1CC1N + hydrogen atom ([H])	4.621
C-H	C=C[C]1CC1N + hydrogen atom ([H])	4.198
C-H	C=CC1[CH]C1N + hydrogen atom ([H])	4.757
C-H	C=CC1C[C]1N + hydrogen atom ([H])	4.266
N-H	C=CC1CC1[NH] + hydrogen atom ([H])	4.180

C=CC1CC1Oc1ccccc1:

bond	radicals formed	bond dissociation enthalpy (eV)
C-C	vinyl radical ([CH]=C) + [CH]1CC1Oc1ccccc1	4.824
C-O	C=CC1[CH]C1 + phenoxy radical ([O]c1ccccc1)	3.293
C-H	[CH]=CC1CC1Oc1ccccc1 + hydrogen atom ([H])	4.847
C-H	C=[C]C1CC1Oc1ccccc1 + hydrogen atom ([H])	4.658
C-H	C=C[C]1CC1Oc1ccccc1 + hydrogen atom ([H])	4.210
C-H	C=CC1[CH]C1Oc1ccccc1 + hydrogen atom ([H])	4.758
C-H	C=CC1C[C]1Oc1ccccc1 + hydrogen atom ([H])	4.492
C-H	C=CC1CC1Oc1[c]cccc1 + hydrogen atom ([H])	4.933
C-H	C=CC1CC1Oc1c[c]ccc1 + hydrogen atom ([H])	4.881
C-H	C=CC1CC1Oc1cc[c]cc1 + hydrogen atom ([H])	4.926